Bonds broken and formed (calculated, gas phase, 298.15 K, bond dissociation enthalpies in kcal/mol, ±0.5 kcal/mol):

CS(=O)(=O)N1CCCCC1=O + water (O) -> CS(=O)(=O)N1CCC(O)CC1=O + hydrogen ([H][H]): ΔH 17.8 kcal/mol
  broken: C-H in CS(=O)(=O)N1CCCCC1=O 98.0, O-H in water (O) 118.6
  formed: C-O in CS(=O)(=O)N1CCC(O)CC1=O 94.7, H-H in hydrogen ([H][H]) 104.1

Cc1cccc(C(N)=O)c1C(F)(F)F + hydrogen chloride (Cl) -> NC(=O)Cl + Cc1ccccc1C(F)(F)F: ΔH -0.2 kcal/mol
  broken: C-C in Cc1cccc(C(N)=O)c1C(F)(F)F 94.9, Cl-H in hydrogen chloride (Cl) 103.0
  formed: C-Cl in NC(=O)Cl 84.4, C-H in Cc1ccccc1C(F)(F)F 113.7

O=Cc1cnncn1 + hydrogen chloride (Cl) -> O=Cc1ncnnc1Cl + hydrogen ([H][H]): ΔH 19.4 kcal/mol
  broken: C-H in O=Cc1cnncn1 110.8, Cl-H in hydrogen chloride (Cl) 103.0
  formed: C-Cl in O=Cc1ncnnc1Cl 90.3, H-H in hydrogen ([H][H]) 104.1

Cc1nnc(C(C)C)o1 + chloromethane (CCl) -> isobutane (CC(C)C) + Cc1nnc(Cl)o1: ΔH 8.7 kcal/mol
  broken: C-C in Cc1nnc(C(C)C)o1 113.3, C-Cl in chloromethane (CCl) 83.6
  formed: C-C in isobutane (CC(C)C) 88.2, C-Cl in Cc1nnc(Cl)o1 100.0

C=CCCC(=O)OC=C + water (O) -> C=COO + C=CCCC=O: ΔH 83.9 kcal/mol
  broken: O-C in C=CCCC(=O)OC=C 76.3, O-H in water (O) 118.6
  formed: O-O in C=COO 21.8, C-H in C=CCCC=O 89.2